Computed electron affinities of radicals (isolated molecules, 298.15 K, ±0.5 kcal/mol):

radical	anion	electron affinity (kcal/mol)
CC#CC([O])(O)CCF	CC#CC([O-])(O)CCF	69.6
[O]C(C=CC(=O)c1ccncc1)C(F)(F)F	O=C(C=CC([O-])C(F)(F)F)c1ccncc1	77.9
[NH]C(=O)c1cnc(N)nc1	[NH-]C(=O)c1cnc(N)nc1	74.5
[NH]c1ncc(C(N)=O)cn1	[NH-]c1ncc(C(N)=O)cn1	69.4